Conformers, calculated (gas phase, atoms numbered as in the SMILES, hydrogens last, ±0.004 eV)

N#C[C@H]1C[C@](Cl)(S(=O)(=O)N[C@@H]2CC[C@H](C(F)(F)F)C2)CS1

conformer,shape,relative energy (eV)
1,C4-C5-S7-O8 -68°; C5-S7-N10-C11 -103°; S7-N10-C11-C12 -83°; C13-C14-C15-F16 -61°,0.000
2,C4-C5-S7-O8 -47°; C5-S7-N10-C11 100°; S7-N10-C11-C12 -136°; C13-C14-C15-F16 178°,0.003
3,C4-C5-S7-O8 62°; C5-S7-N10-C11 -102°; S7-N10-C11-C12 -90°; C13-C14-C15-F16 -56°,0.015
4,C4-C5-S7-O8 -177°; C5-S7-N10-C11 -93°; S7-N10-C11-C12 -91°; C13-C14-C15-F16 177°,0.033

N#C[C@H]1C[C@](Cl)(S(=O)(=O)N[C@@H]2CC[C@@H](C(F)(F)F)C2)CS1

conformer,shape,relative energy (eV)
1,C4-C5-S7-O8 -177°; C5-S7-N10-C11 102°; S7-N10-C11-C12 -153°; C13-C14-C15-F16 63°,0.000
2,C4-C5-S7-O8 -68°; C5-S7-N10-C11 -103°; S7-N10-C11-C12 -87°; C13-C14-C15-F16 63°,0.001
3,C4-C5-S7-O8 -68°; C5-S7-N10-C11 -100°; S7-N10-C11-C12 -106°; C13-C14-C15-F16 56°,0.037
4,C4-C5-S7-O8 -66°; C5-S7-N10-C11 102°; S7-N10-C11-C12 -162°; C13-C14-C15-F16 -177°,0.038